## Enthalpies of isomers (computed, isolated molecules, 298.15 K, ±0.3 kcal/mol)

### C9H19N5O3

isomer,ΔH relative to the lowest isomer listed (kcal/mol)
NC[C@@H](N)c1nc(NO)[nH]c1[C@@H](CO)CCO,0.0
NC[C@@H](N)c1nc(NO)[nH]c1[C@H](CO)CCO,1.4

### C13H27NO4Si

isomer,ΔH relative to the lowest isomer listed (kcal/mol)
CO/N=C/[C@@]1([Si](C)(C)C)CC[C@@H](O[C@H](C)CO)CO1,0.0
CO/N=C\[C@@]1([Si](C)(C)C)CC[C@H](O[C@@H](C)CO)CO1,4.3
CO/N=C\[C@@]1([Si](C)(C)C)CC[C@@H](O[C@H](C)CO)CO1,4.4